Conformers (computed, gas phase, atoms numbered as in the SMILES, hydrogens last, from a machine-learned potential, ±0.1 kcal/mol)

**CN(C)/C(=C\C(C)(C)C)C1CC1**

conformer	shape	relative energy (kcal/mol)
1	C1-N2-C4-C5 110°; C4-C5-C6-C7 -63°; N2-C4-C10-C11 -90°	0.00
2	C1-N2-C4-C5 -145°; C4-C5-C6-C7 137°; N2-C4-C10-C11 -91°	1.13
3	C1-N2-C4-C5 -142°; C4-C5-C6-C7 15°; N2-C4-C10-C11 151°	1.76
4	C1-N2-C4-C5 115°; C4-C5-C6-C7 -105°; N2-C4-C10-C11 -150°	2.68
5	C1-N2-C4-C5 -118°; C4-C5-C6-C7 59°; N2-C4-C10-C11 -65°	3.73

**Cc1ccc(C(F)F)s1**

conformer	shape	relative energy (kcal/mol)
1	C4-C5-C6-F7 -121°	0.00
2	C4-C5-C6-F7 -127°	0.65

**CC(=O)CNC(=O)[C@H](N)S(C)(=O)=O**

conformer	shape	relative energy (kcal/mol)
1	C1-C2-C4-N5 177°; C2-C4-N5-C6 -180°; C4-N5-C6-O7 0°; N5-C6-C8-N9 -6°; C6-C8-N9-H21 -74°	0.00
2	C1-C2-C4-N5 -178°; C2-C4-N5-C6 176°; C4-N5-C6-O7 5°; N5-C6-C8-N9 -147°; C6-C8-N9-H21 -38°	0.92
3	C1-C2-C4-N5 35°; C2-C4-N5-C6 -92°; C4-N5-C6-O7 -1°; N5-C6-C8-N9 -5°; C6-C8-N9-H21 165°	1.25
4	C1-C2-C4-N5 0°; C2-C4-N5-C6 -81°; C4-N5-C6-O7 0°; N5-C6-C8-N9 -7°; C6-C8-N9-H21 -77°	1.46
5	C1-C2-C4-N5 -28°; C2-C4-N5-C6 92°; C4-N5-C6-O7 -2°; N5-C6-C8-N9 -8°; C6-C8-N9-H21 -77°	2.00